# Calculated reaction energies (gas phase, 298.15 K, machine-learned potential, ±0.7 kcal/mol)

reaction                                                                                                ΔH (kcal/mol)  Gibbs energy of reaction (kcal/mol)
CCc1ccc(CO)nc1 -> CCc1ccc(C=O)nc1 + hydrogen ([H][H])                                                   17.1           8.5
CCc1ccc(CO)nc1 + nitric acid (O[N+](=O)[O-]) -> CCc1ccc(CO)nc1[N+](=O)[O-] + water (O)                  -27.1          -25.5
CCc1ccc(Cc2ccccc2)nc1 + nitric acid (O[N+](=O)[O-]) -> CCc1ccc(Cc2cccc([N+](=O)[O-])c2)nc1 + water (O)  -31.4          -29.6
CCc1ccc(Cc2ccccc2)nc1 + chlorine (ClCl) -> ClCCc1ccc(Cc2ccccc2)nc1 + hydrogen chloride (Cl)             -28.4          -27.8
CCc1ccc(Cl)cn1 + chlorine (ClCl) -> CC(Cl)c1ccc(Cl)cn1 + hydrogen chloride (Cl)                         -29.5          -28.7
CCc1ccc(Cl)cn1 + chlorine (ClCl) -> CCc1ccc(Cl)c(Cl)n1 + hydrogen chloride (Cl)                         -29.1          -28.4
CCc1ccc(Cl)nc1 + chlorine (ClCl) -> CCc1cnc(Cl)c(Cl)c1 + hydrogen chloride (Cl)                         -26.7          -26.1
CCc1ccc(Cl)nc1 + nitric acid (O[N+](=O)[O-]) -> CCc1ccc(Cl)nc1[N+](=O)[O-] + water (O)                  -26.3          -24.7